**Calculated enthalpies of isomers (isolated molecules, 298.15 K)**

C7H14O2Si (±0.009 eV):

| isomer | enthalpy above the lowest of these (eV) |
| --- | --- |
| CC(C)[C@@H](O)/C=C/C(=O)[SiH3] | 0.000 |
| CC(C)[C@@H](O)/C=C\C(=O)[SiH3] | 0.072 |

C12H17Br (±0.02 eV):

| isomer | enthalpy above the lowest of these (eV) |
| --- | --- |
| BrCCCCCCc1ccccc1 | 0.106 |
| CCCC[C@@H](Br)Cc1ccccc1 | 0.000 |

C6H7N5O2 (±0.01 eV):

| isomer | enthalpy above the lowest of these (eV) |
| --- | --- |
| O/N=C\C#CNNc1nc[nH]c1O | 0.000 |
| O/N=C/C#CNNc1nc[nH]c1O | 0.205 |

C12H12O2S (±0.03 eV):

| isomer | enthalpy above the lowest of these (eV) |
| --- | --- |
| C[S@@](=O)c1ccc(Cc2ccccc2)o1 | 0.809 |
| COc1ccc(-c2ccc(CO)s2)cc1 | 0.000 |
| Cc1ccc(-c2ccc([S@@](C)=O)o2)cc1 | 0.618 |
| COCc1ccc(Oc2ccccc2)s1 | 0.671 |
| OCCc1ccc(Oc2ccccc2)s1 | 0.176 |